Calculated molecules in contact (isolated molecules, best geometry found, against the relaxed molecules far apart, from a machine-learned potential, ±0.4 kJ/mol)

pair: energy gained on contact (kJ/mol) | closest contact
- C/C(C=O)=N/O with methane, C: 8 | H···H 2.18 Å
- methane, C with 2-pyridone, O=c1cccc[nH]1: 8 | H···H 2.29 Å
- hydrogen chloride, Cl with chloromethane, CCl: 15 | H···Cl 2.41 Å
- CC(C)(C)C=N with chloromethane, CCl: 16 | N···H 2.40 Å
- N#C[C@@H](N)C[SiH3] with chloromethane, CCl: 20 | N···H 2.46 Å
- C#CCP with N-methylacetamide, CNC(C)=O: 24 | H···O 2.34 Å
- NCN with water, O: 32 | N···H 1.93 Å
- O=CC/C=N/O with OC=O: 36 | O···H 1.89 Å